Calculated bonds broken and formed (gas phase, 298.15 K, bond dissociation enthalpies in kJ/mol, ±2 kJ/mol):

COCOC(=O)C(N)C(N)=O + hydrogen, [H][H] → COCOC(=O)CN + formamide, NC=O; broken C-C in COCOC(=O)C(N)C(N)=O 290, H-H in hydrogen, [H][H] 435; formed C-H in COCOC(=O)CN 338, C-H in formamide, NC=O 393; ΔH 725 - 731 = -6 kJ/mol